**Calculated electron affinities of radicals (isolated molecules, 298.15 K, ±0.02 eV)**

| radical | anion | electron affinity (eV) |
| --- | --- | --- |
| C[N]c1cccc(C(=O)OC)c1 | C[N-]c1cccc(C(=O)OC)c1 | 1.863 |
| C[N]c1cccc(C(C)=O)c1 | C[N-]c1cccc(C(C)=O)c1 | 1.928 |
| [CH2]C(=O)c1cccc(NC)c1 | [CH2-]C(=O)c1cccc(NC)c1 | 1.986 |
| C[N]c1cccc(C(C)C)c1 | C[N-]c1cccc(C(C)C)c1 | 1.608 |